## Computed reaction energies (gas phase, 298.15 K, ±0.7 kcal/mol)

reaction: reaction enthalpy (kcal/mol); Gibbs energy of reaction (kcal/mol); log10 K
COC(=O)CC#CCC(=O)OC + [H][H] = COC(=O)CC=CCC(=O)OC: -42.7; -33.3; 24.4
COC(=O)CC#CCC(=O)OC + O = CO + COC(=O)CC#CCC(=O)O: 3.4; 2.4; -1.7
COC(=O)CC#CCC(F)(F)F + [H][H] = COC(=O)CC=CCC(F)(F)F: -42.9; -33.8; 24.8
COC(=O)CC#CCC(F)(F)F + C = CCC#CCC(=O)OC + FC(F)F: 7.3; 5.1; -3.8
COC(=O)CC#CCCc1ccccc1 + C = CCC#CCCc1ccccc1 + COC=O: 8.0; 5.2; -3.8
COC(=O)CC#CCCc1ccccc1 + O[N+](=O)[O-] = COC(=O)CC#CCCc1ccccc1[N+](=O)[O-] + O: -28.4; -26.4; 19.3
COC(=O)CC#CCN + O = CO + NCC#CCC(=O)O: 5.0; 3.7; -2.7
COC(=O)CC#CCN + ClCl = NCC#CCC(=O)OCCl + Cl: -26.4; -25.9; 19.0
COC(=O)CC#CCN(C)C + ClCl = COC(=O)C(Cl)C#CCN(C)C + Cl: -23.5; -22.8; 16.7
COC(=O)CC#CCN(C)C + ClCl = CN(C)CC#CCC(=O)OCCl + Cl: -28.5; -27.3; 20.0
COC(=O)CC#CCNC(C)=O + ClCl = CC(=O)NCC#CCC(=O)OCCl + Cl: -26.5; -25.8; 18.9
COC(=O)CC#CCNC(C)=O + O = CC(=O)O + COC(=O)CC#CCN: 5.1; 3.6; -2.6
COC(=O)CC#CCO + [H][H] = COC(=O)CC=CCO: -43.0; -32.0; 23.5
COC(=O)CC#CCO + C = CCC#CCO + COC=O: 6.9; 4.9; -3.6
COC(=O)CC#CCOC(C)=O + ClCl = COC(=O)C(Cl)C#CCOC(C)=O + Cl: -22.7; -21.7; 15.9
COC(=O)CC#CCOC(C)=O + ClCl = CC(=O)OCC#CCC(=O)OCCl + Cl: -27.9; -26.6; 19.5
COC(=O)CC#CCS + ClCl = COC(=O)C(Cl)C#CCS + Cl: -22.5; -21.9; 16.1
COC(=O)CC#CCS + [H][H] = COC(=O)CC=CCS: -43.1; -33.5; 24.5
COC(=O)CC#CCSC + C = C#CCSC + CCC(=O)OC: 4.5; 2.2; -1.6
COC(=O)CC#CCSC + C = CC#CCSC + COC(C)=O: 0.2; -3.5; 2.6
COCC#CCBr + Cl = COCC#CCCl + Br: 2.9; 2.8; -2.0
COCC#CCBr + ClCl = COCC#CC(Cl)Br + Cl: -22.9; -22.2; 16.2
COCC#CCC(C)(C)C + C = C#CCC(C)(C)C + CCOC: 3.5; 1.8; -1.3
COCC#CCC(C)(C)C + C = CC#CCOC + CC(C)(C)C: 3.1; 1.7; -1.2